**Fish of single atoms of H and N, H7N7, calculated**

Start (Å):
H 2.05 0.45 0.01
N 1.09 0.98 0.02
H 0.28 1.37 0.04
N -0.67 0.89 0.06
H -1.41 0.32 -0.03
N -2.31 -0.57 0.02
H -2.95 -1.05 -0.05
N -3.04 -0.02 0.03
H -2.96 1.01 -0.05
N -2.23 0.60 -0.04
H -0.71 -0.88 0.01
N 0.15 -1.39 -0.04
H 1.15 -1.00 -0.05
N 2.00 -0.48 0.02

Relaxed: H3N3, H2N3 and H2N
Energy released: 60.3 eV, ±2%

Heated to 2200 K, 1.5 ps at each temperature: H3N3, H3N, N2 (nitrogen) and HN

* * *

**Ladder of single atoms of C, Cl and Mg, C6Cl6Mg5**

Start (Å):
C -0.03 -0.12 -0.02
Cl -0.05 2.17 -0.01
Mg 0.09 4.21 0.07
C 0.03 6.39 0.06
Cl 0.12 8.41 0.00
Mg 0.09 10.46 0.00
C 0.02 12.75 -0.02
Cl 4.40 0.06 -0.02
Mg 4.47 2.16 -0.01
C 4.43 4.23 0.06
Cl 4.46 6.40 0.02
Mg 4.53 8.48 -0.04
C 4.50 10.54 0.01
Cl 4.54 12.82 0.05
Mg 2.22 2.32 -0.01
C 2.28 6.79 0.02
Cl 2.27 10.75 0.01

Relaxed: C6Cl6Mg5
Energy released: 31.5 eV, ±2%

Relaxed positions (Å):
C (7.43, 0.60, -0.00); Cl (2.45, 1.58, 0.35); Mg (1.82, 3.84, 0.29); C (0.42, 5.26, 0.36); Cl (-4.27, 16.01, -0.50); Mg (-3.00, 14.25, -0.34); C (-1.60, 12.86, -0.23); Cl (10.99, -1.59, -0.06); Mg (9.11, -0.49, -0.04); C (6.40, 1.28, 0.03); Cl (4.06, 4.56, 0.01); Mg (0.10, 8.46, 0.15); C (-0.02, 10.49, -0.03); Cl (1.24, 11.64, -0.17); Mg (4.69, 2.33, 0.10); C (0.12, 6.46, 0.32); Cl (-1.57, 11.29, -0.08)

* * *

**Ladder of single atoms of H, Na and O, Na7HO8**

Start (Å):
Na (-0.07, 1.55, -0.04); Na (0.09, 3.28, -0.11); Na (-0.03, 4.86, -0.05); Na (0.02, 6.40, -0.00); Na (0.01, 8.07, -0.00); Na (-0.08, 9.67, 0.01); O (3.34, 0.14, 0.06); O (3.45, 1.62, -0.04); O (3.42, 3.27, -0.01); O (3.32, 4.91, 0.05); O (3.37, 6.47, 0.01); O (3.43, 8.09, 0.05); O (3.43, 9.58, -0.02); H (1.73, 1.89, 0.07); Na (1.78, 5.16, -0.01); O (1.72, 8.30, -0.02)

Relaxed: Na7HO8
Energy released: 41.7 eV, ±2%

Heated to 2200 K, 1.5 ps at each temperature: Na7HO6 and O2

* * *

**Spring of single atoms of H, H24**

Start (Å):
H (1.17, 0.92, 0.26); H (0.41, 1.49, 0.42); H (-0.48, 1.27, 0.72); H (-1.27, 0.84, 0.74); H (-1.31, -0.14, 0.88); H (-1.14, -0.98, 1.12); H (-0.24, -1.47, 1.25); H (0.57, -1.36, 1.58); H (1.30, -0.70, 1.71); H (1.43, 0.31, 1.96); H (0.96, 1.05, 2.28); H (0.17, 1.31, 2.44); H (-0.72, 1.25, 2.51); H (-1.37, 0.37, 2.83); H (-1.45, -0.39, 3.04); H (-0.88, -1.17, 3.11); H (0.02, -1.53, 3.39); H (0.83, -1.13, 3.55); H (1.50, -0.50, 3.77); H (1.33, 0.51, 4.00); H (0.78, 1.32, 4.21); H (-0.05, 1.43, 4.36); H (-0.95, 1.10, 4.47); H (-1.55, 0.34, 4.71)

Relaxed: 12 H2 (hydrogen)
Energy released: 1360 kJ/mol, ±2%

Relaxed positions (Å):
H (3.12, 2.49, -1.57); H (3.03, 1.76, -1.47); H (-1.34, 2.15, -0.10); H (-1.74, 1.57, -0.32); H (-2.95, -1.09, 0.43); H (-2.49, -1.37, -0.08); H (-0.23, -2.69, 0.98); H (0.26, -2.97, 0.51); H (2.16, -0.73, 1.20); H (2.90, -0.63, 1.17); H (1.79, 2.15, 2.04); H (1.15, 2.33, 2.38); H (-1.48, 1.38, 3.41); H (-1.67, 1.33, 2.70); H (-1.92, -1.60, 3.35); H (-2.26, -2.26, 3.27); H (0.78, -2.58, 3.86); H (1.50, -2.40, 3.89); H (3.03, 0.20, 4.97); H (2.75, 0.26, 4.29); H (0.76, 2.37, 5.32); H (0.16, 2.71, 5.59); H (-3.85, 0.68, 6.86); H (-4.41, 1.11, 6.63)

* * *

**Star of single atoms of N, N20**

Start (Å):
N (-0.41, 3.30, 0.02); N (-0.78, 2.05, -0.05); N (-1.23, 0.71, -0.03); N (-1.58, -0.44, 0.02); N (-2.08, -1.77, -0.10); N (-2.38, -2.92, 0.07); N (-1.15, -2.57, 0.00); N (-0.16, -1.77, -0.10); N (0.87, -0.99, -0.08); N (1.97, -0.28, 0.03); N (3.10, 0.52, -0.05); N (4.14, 1.21, 0.02); N (1.91, 1.35, -0.07); N (0.69, 1.52, 0.05); N (-2.02, 1.37, 0.04); N (-3.17, 1.43, -0.04); N (-3.08, 0.41, -0.05); N (1.08, -2.54, 0.03); N (2.26, -3.41, 0.02); N (2.05, -1.73, 0.01)

Relaxed: N6 and 7 N2 (nitrogen)
Energy released: 83.7 eV, ±2%

Heated to 2200 K, 1.5 ps at each temperature: 10 N2 (nitrogen)

* * *

**Table of single atoms of H, O and S, H6S8O7**

Start (Å):
S (-2.56, -1.86, -0.03); O (-1.33, -1.80, -0.00); S (1.14, -1.89, 0.02); O (2.54, -1.83, -0.04); H (2.62, -0.84, 0.00); S (2.73, 0.64, 0.07); O (2.87, 1.90, 0.00); H (1.50, 1.75, -0.11); S (0.11, 1.79, 0.00); O (-1.21, 1.75, -0.00); H (-2.45, 1.82, -0.01); S (-2.66, 0.65, -0.05); O (-2.63, -0.51, -0.01); H (-2.57, -1.72, -1.30); S (-2.70, -1.87, -2.62); O (-2.71, 1.79, -1.35); H (-2.67, 1.83, -2.71); S (2.77, -1.78, -1.36); O (2.66, -1.76, -2.77); H (2.69, 1.78, -1.30); S (2.65, 1.89, -2.63)

Relaxed: H2S3O3, H2SO, H2S2, SO2 and SO
Energy released: 5480 kJ/mol, ±2%

Heated to 2200 K, 1.5 ps at each temperature: HS2O2, H2SO, H2S2, SO2 (sulfur dioxide), HSO and SO